## Bond strengths (calculated, isolated molecules, 298.15 K, from a machine-learned potential, ±0.5 kcal/mol)

### Fc1nnc(CCC2CC3CCOCC3S2)o1

bond: radicals formed, bond dissociation enthalpy (kcal/mol)
C-F: fluorine atom ([F]) + [c]1nnc(CCC2CC3CCOCC3S2)o1, 131.3
C-C: Fc1nn[c]o1 + [CH2]CC1CC2CCOCC2S1, 116.7
C-C: [CH2]c1nnc(F)o1 + [CH2]C1CC2CCOCC2S1, 79.4
C-C: [CH2]Cc1nnc(F)o1 + [CH]1CC2CCOCC2S1, 82.3
C-H: Fc1nnc([CH]CC2CC3CCOCC3S2)o1 + hydrogen atom ([H]), 88.5
C-H: Fc1nnc(C[CH]C2CC3CCOCC3S2)o1 + hydrogen atom ([H]), 97.9
C-H: Fc1nnc(CC[C]2CC3CCOCC3S2)o1 + hydrogen atom ([H]), 89.7
C-H: Fc1nnc(CCC2[CH]C3CCOCC3S2)o1 + hydrogen atom ([H]), 99.5
C-H: Fc1nnc(CCC2C[C]3CCOCC3S2)o1 + hydrogen atom ([H]), 97.2
C-H: Fc1nnc(CCC2CC3[CH]COCC3S2)o1 + hydrogen atom ([H]), 99.5
C-H: Fc1nnc(CCC2CC3C[CH]OCC3S2)o1 + hydrogen atom ([H]), 96.2
C-H: Fc1nnc(CCC2CC3CCO[CH]C3S2)o1 + hydrogen atom ([H]), 95.9
C-H: Fc1nnc(CCC2CC3CCOC[C]3S2)o1 + hydrogen atom ([H]), 91.3

### Fc1nnc[nH]1

C-F: fluorine atom ([F]) + [c]1nnc[nH]1, 128.8
C-H: Fc1nn[c][nH]1 + hydrogen atom ([H]), 118.6
N-H: FC1=NN=C[N]1 + hydrogen atom ([H]), 97.0